# Calculated electron affinities of radicals (isolated molecules, 298.15 K, ±1.8 kJ/mol)

| radical | anion | electron affinity (kJ/mol) |
| --- | --- | --- |
| CCC1CC([NH])CO1 | CCC1CC([NH-])CO1 | 100 |
| COC1SCCC1[NH] | COC1SCCC1[NH-] | 116 |
| NC(=O)[C]1CN1 | NC(=O)[C-]1CN1 | 135 |
| NC(=O)C1C[N]1 | NC(=O)C1C[N-]1 | 161 |
| [CH2]S(=O)COC(C)=S | [CH2-]S(=O)COC(C)=S | 210 |
| CC(=S)O[CH]S(C)=O | CC(=S)O[CH-]S(C)=O | 213 |
| CC(C[O])CCCl | CC(C[O-])CCCl | 215 |
| [CH2]C(=O)C=CCCl | [CH2-]C(=O)C=CCCl | 219 |
| [NH]C(=O)C1CN1 | [NH-]C(=O)C1CN1 | 302 |
| [C]#CCC(C)(C)C=O | [C-]#CCC(C)(C)C=O | 308 |
| [C-]#[N+]CC([NH])=O | [C-]#[N+]CC([NH-])=O | 335 |